## Bond dissociation enthalpies, calculated (isolated molecules, 298.15 K, from a machine-learned potential, ±0.4 kcal/mol)

### ClCCCl

bond	radicals formed	bond dissociation enthalpy (kcal/mol)
C-Cl	[Cl] (chlorine atom) + [CH2]CCl	83.6
C-C	[CH2]Cl + [CH2]Cl	86.8
C-H	Cl[CH]CCl + [H] (hydrogen atom)	97.4

### N#CC=CCO

bond	radicals formed	bond dissociation enthalpy (kcal/mol)
C-O	[CH2]C=CC#N + [OH] (hydroxyl radical)	76.6
C-H	N#CC=C[CH]O + [H] (hydrogen atom)	76.8
C-C	[CH]=CC#N + [CH2]O	100.9
O-H	N#CC=CC[O] + [H] (hydrogen atom)	105.9
C-H	N#C[C]=CCO + [H] (hydrogen atom)	107.6
C-H	N#CC=[C]CO + [H] (hydrogen atom)	111.7
C-C	[C]#N + [CH]=CCO	132.8